# Reaction thermochemistry, computed (isolated molecules, 298.15 K, from a machine-learned potential, ±0.03 eV)

| reaction | type | ΔH (eV) |
| --- | --- | --- |
| CC(=O)C(=S)Cc1ccc(F)cc1 + nitric acid (O[N+](=O)[O-]) ⇌ CC(=O)C(=S)Cc1ccc(F)cc1[N+](=O)[O-] + water (O) | nitration of the aromatic ring with nitric acid | -1.163 |
| N=C(CCl)OCF + methane (C) ⇌ CC(=N)OCF + chloromethane (CCl) | exchange of groups with methane | 0.095 |
| CC(C)(C)c1cnc(C(=O)O)cn1 + nitric acid (O[N+](=O)[O-]) ⇌ CC(C)(C)c1cnc(C(=O)O)c([N+](=O)[O-])n1 + water (O) | nitration of the aromatic ring with nitric acid | -0.894 |
| COc1cccnc1C(=O)O + chlorine (ClCl) ⇌ O=C(O)c1ncccc1OCCl + hydrogen chloride (Cl) | chlorination of a saturated carbon | -1.344 |